## Enthalpies of isomers (computed, gas phase, 298.15 K)

### C6H8F2O (±0.19 kcal/mol)

| isomer | ΔH relative to the lowest isomer listed (kcal/mol) |
| --- | --- |
| C=CC[C@H]1O[C@H]1C(F)F | 1.3 |
| C=CC[C@H]1O[C@@H]1C(F)F | 0.0 |

### C4H5BrO3S (±0.4 kcal/mol)

| isomer | ΔH relative to the lowest isomer listed (kcal/mol) |
| --- | --- |
| C[S@](=O)C(=O)CC(=O)Br | 20.6 |
| O=C(O)COC(=S)CBr | 0.0 |

### C6H8O2 (±0.4 kcal/mol)

| isomer | ΔH relative to the lowest isomer listed (kcal/mol) |
| --- | --- |
| C#CC(=O)CCOC | 49.9 |
| O=CCC#CCCO | 38.3 |
| O=CC(=O)CC1CC1 | 24.3 |
| C=C/C=C\OC(C)=O | 7.2 |
| C=C/C=C/CC(=O)O | 0.0 |

### C3H8O3Si (±0.17 kcal/mol)

| isomer | ΔH relative to the lowest isomer listed (kcal/mol) |
| --- | --- |
| O=C[C@H](O)[C@H](O)[SiH3] | 0.3 |
| O=C[C@H](O)[C@@H](O)[SiH3] | 0.0 |